Calculated isomers (gas phase, 298.15 K, ±0.011 eV):

C13H26N2O3S2:

isomer,ΔH relative to the lowest isomer listed (eV)
CC(C)(C)[C@@]1(S(=O)(=O)N[C@H]2OCCCS2)CCCCN1,0.001
CC(C)(C)[C@@]1(S(=O)(=O)N[C@@H]2OCCCS2)CCCCN1,0.000

C7H9ClO3:

isomer,ΔH relative to the lowest isomer listed (eV)
O=C(O)[C@@H]1CC[C@H](CCl)C1=O,0.043
O=C(O)[C@@H]1CC[C@@H](CCl)C1=O,0.000